## Electron affinities of radicals, calculated (gas phase, 298.15 K, machine-learned potential, ±0.5 kcal/mol)

radical,anion,electron affinity (kcal/mol)
N#C[CH]c1cncs1,N#C[CH-]c1cncs1,49.2
[NH]Cc1cncs1,[NH-]Cc1cncs1,30.9
[NH]c1ccc(-c2cncs2)cc1,[NH-]c1ccc(-c2cncs2)cc1,48.4